## Calculated binding of pairs of molecules (isolated molecules, best geometry found, against the relaxed molecules far apart, machine-learned potential, ±0.4 kJ/mol)

| pair | energy gained on contact (kJ/mol) | closest contact |
| --- | --- | --- |
| N[C@@H]1CNC1=O with bromomethane (CBr) | 20 | O···H 2.67 Å |
| O=C(O)CN[SiH3] with ethylene oxide (C1CO1) | 45 | H···O 1.71 Å |
| C[S@@](=O)CP with dimethyl sulfide (CSC) | 29 | O···H 2.46 Å |

17
N[C@@H]1CNC1=O and CBr, energy gained on contact 20 kJ/mol
N -1.16 1.00 1.09
C -1.27 0.86 -0.35
C -1.29 -0.60 -0.88
N -0.03 -0.30 -1.58
C 0.12 0.94 -1.01
O 1.02 1.73 -0.99
H -0.68 1.86 1.30
H -2.07 1.05 1.52
H -2.01 1.51 -0.83
H -2.11 -0.85 -1.56
H -1.19 -1.33 -0.09
H 0.68 -0.92 -1.92
C 2.01 -0.82 1.14
Br 1.91 -2.56 0.28
H 2.69 -0.91 1.98
H 1.01 -0.55 1.47
H 2.37 -0.11 0.41

20
O=C(O)CN[SiH3] and C1CO1, energy gained on contact 45 kJ/mol
O -0.52 0.13 -0.46
C 0.52 -0.47 -0.32
O 0.64 -1.60 0.37
C 1.84 -0.04 -0.94
N 1.80 1.26 -1.56
Si 2.14 2.69 -0.67
H -0.24 -1.84 0.73
H 2.60 -0.07 -0.16
H 2.11 -0.82 -1.65
H 1.06 1.33 -2.24
H 2.07 3.82 -1.61
H 3.50 2.55 -0.10
H 1.22 2.96 0.47
C -2.54 -1.01 1.76
C -2.91 -1.74 0.55
O -1.80 -2.18 1.35
H -2.00 -0.09 1.65
H -3.11 -1.16 2.66
H -3.75 -2.41 0.57
H -2.63 -1.31 -0.40

21
C[S@@](=O)CP and CSC, energy gained on contact 29 kJ/mol
C -1.09 0.55 2.04
S -1.70 0.99 0.40
O -0.54 1.59 -0.32
C -1.87 -0.70 -0.20
P -2.30 -0.79 -2.00
H -0.21 -0.07 1.92
H -0.85 1.48 2.55
H -1.88 0.02 2.58
H -0.92 -1.21 -0.02
H -2.66 -1.18 0.38
H -3.39 0.10 -1.96
H -1.38 0.19 -2.43
C 1.69 -0.72 -1.47
S 1.96 -1.15 0.26
C 2.48 0.47 0.84
H 0.99 0.10 -1.54
H 1.29 -1.60 -1.97
H 2.64 -0.45 -1.94
H 2.62 0.41 1.92
H 3.43 0.75 0.38
H 1.71 1.21 0.60